Isomers, computed (isolated molecules, 298.15 K)

C7H14O (±0.8 kJ/mol)

| isomer | ΔH relative to the lowest isomer listed (kJ/mol) |
| --- | --- |
| CC[C@@H]1O[C@@H]1C(C)C | 5 |
| CC[C@@H]1O[C@H]1C(C)C | 0 |

C9H7ClO2S (±2 kJ/mol)

| isomer | ΔH relative to the lowest isomer listed (kJ/mol) |
| --- | --- |
| O=C(O)CC(=S)c1ccc(Cl)cc1 | 0 |
| O=C(O)C(=S)Cc1ccc(Cl)cc1 | 16 |
| O=C(S)CC(=O)c1ccc(Cl)cc1 | 5 |

C15H25N5O3 (±1.4 kJ/mol)

| isomer | ΔH relative to the lowest isomer listed (kJ/mol) |
| --- | --- |
| CC(C)[C@]1(C(=O)Nc2cccnc2)CN[C@@H](N(O)CCO)NC1 | 0 |
| CC(C)[C@]1(C(=O)Nc2cccnc2)CN[C@H](N(O)CCO)NC1 | 22 |

C16H28ClFNO2PS (±1.4 kJ/mol)

| isomer | ΔH relative to the lowest isomer listed (kJ/mol) |
| --- | --- |
| CS[C@@]1(CCO)C[C@@H]2[C@@H](C1)[C@@H](C(N)=O)[C@](Cl)(CP(C)C)C[C@H]2F | 6 |
| CS[C@@]1(CCO)C[C@@H]2[C@@H](C1)[C@H](C(N)=O)[C@](Cl)(CP(C)C)C[C@H]2F | 1 |
| CS[C@@]1(CCO)C[C@@H]2[C@@H](C1)[C@@H](C(N)=O)[C@@](Cl)(CP(C)C)C[C@H]2F | 0 |
| CS[C@@]1(CCO)C[C@@H]2[C@@H](C1)[C@H](C(N)=O)[C@](Cl)(CP(C)C)C[C@@H]2F | 4 |

C9H10O2 (±0.9 kJ/mol)

| isomer | ΔH relative to the lowest isomer listed (kJ/mol) |
| --- | --- |
| C#C[C@@H](O)/C=C/C(=O)CC=C | 0 |
| C#C[C@@H](O)/C=C\C(=O)CC=C | 1 |

C8H12O2 (±0.8 kJ/mol)

| isomer | ΔH relative to the lowest isomer listed (kJ/mol) |
| --- | --- |
| O=C(O)[C@@]12CCCC[C@H]1C2 | 123 |
| O=C(O)[C@@]12CCCC[C@@H]1C2 | 0 |